**Calculated reaction enthalpies from bond strengths (isolated molecules, 298.15 K, bond dissociation enthalpies in kJ/mol, ±2 kJ/mol)**

FC(F)c1ccnnn1 + OO → Oc1ccnnn1 + OC(F)F
Broken: C-C in FC(F)c1ccnnn1 417, O-O in OO 210
Formed: C-O in Oc1ccnnn1 484, C-O in OC(F)F 468
ΔH = 627 - 952 = -325 kJ/mol